Effects of one substituent (calculated, isolated molecules, 298.15 K, ±2 kJ/mol)

Bond dissociation enthalpy:

substituent,molecule,product,bond dissociation enthalpy (kJ/mol)
benzyl,FCCCc1ccccc1,F[CH]CCc1ccccc1 + [H],417.8
2-hydroxyethyl,OCCCCF,OCCC[CH]F + [H],416.9
ethyl,CCCCF,CCC[CH]F + [H],416.5
phosphonooxy,O=P(O)(O)OCCF,O=P(O)(O)OC[CH]F + [H],424.3
methylsulfinyl,CS(=O)CCF,CS(=O)C[CH]F + [H],409.4
4-methylphenyl,Cc1ccc(CCF)cc1,Cc1ccc(C[CH]F)cc1 + [H],417.9
ethynyl,C#CCCF,C#CC[CH]F + [H],421.0
H,CCF,C[CH]F + [H],415.0
trimethylsilyl,C[Si](C)(C)CCF,C[Si](C)(C)C[CH]F + [H],409.7
isopropyl,CC(C)CCF,CC(C)C[CH]F + [H],412.3
azido,[N-]=[N+]=NCCF,[N-]=[N+]=NC[CH]F + [H],418.3
4-chlorophenyl,FCCc1ccc(Cl)cc1,F[CH]Cc1ccc(Cl)cc1 + [H],417.8

substituent,molecule,product,bond dissociation enthalpy (kJ/mol)
carboxy,CC(=O)NCNC(=O)C(N)C(=O)O,CC(=O)NC[NH] + NC([C]=O)C(=O)O,441.4
hydroxy,CC(=O)NCNC(=O)C(N)O,CC(=O)NC[NH] + NC(O)[C]=O,440.2
cyano,CC(=O)NCNC(=O)C(N)C#N,CC(=O)NC[NH] + N#CC(N)[C]=O,429.4
vinyl,C=CC(N)C(=O)NCNC(C)=O,C=CC(N)[C]=O + CC(=O)NC[NH],419.9
ethyl,CCC(N)C(=O)NCNC(C)=O,CCC(N)[C]=O + CC(=O)NC[NH],418.2
aminomethyl,CC(=O)NCNC(=O)C(N)CN,CC(=O)NC[NH] + NCC(N)[C]=O,421.2
methoxycarbonyl,COC(=O)C(N)C(=O)NCNC(C)=O,COC(=O)C(N)[C]=O + CC(=O)NC[NH],424.0
carbamoyl,CC(=O)NCNC(=O)C(N)C(N)=O,CC(=O)NC[NH] + NC(=O)C(N)[C]=O,444.1
amino,CC(=O)NCNC(=O)C(N)N,CC(=O)NC[NH] + NC(N)[C]=O,426.5
trifluoromethyl,CC(=O)NCNC(=O)C(N)C(F)(F)F,CC(=O)NC[NH] + NC([C]=O)C(F)(F)F,425.4
mercapto,CC(=O)NCNC(=O)C(N)S,CC(=O)NC[NH] + NC(S)[C]=O,425.3
nitro,CC(=O)NCNC(=O)C(N)[N+](=O)[O-],CC(=O)NC[NH] + NC([C]=O)[N+](=O)[O-],432.4
acetyl,CC(=O)NCNC(=O)C(N)C(C)=O,CC(=O)NC[NH] + CC(=O)C(N)[C]=O,434.4
chloro,CC(=O)NCNC(=O)C(N)Cl,CC(=O)NC[NH] + NC(Cl)[C]=O,429.7
methylsulfonyl,CC(=O)NCNC(=O)C(N)S(C)(=O)=O,CC(=O)NC[NH] + CS(=O)(=O)C(N)[C]=O,440.5
cyclopropyl,CC(=O)NCNC(=O)C(N)C1CC1,CC(=O)NC[NH] + NC([C]=O)C1CC1,423.5
methyl,CC(=O)NCNC(=O)C(C)N,CC(=O)NC[NH] + CC(N)[C]=O,419.3
tert-butyl,CC(=O)NCNC(=O)C(N)C(C)(C)C,CC(=O)NC[NH] + CC(C)(C)C(N)[C]=O,417.2
phenyl,CC(=O)NCNC(=O)C(N)c1ccccc1,CC(=O)NC[NH] + NC([C]=O)c1ccccc1,423.2
isopropyl,CC(=O)NCNC(=O)C(N)C(C)C,CC(=O)NC[NH] + CC(C)C(N)[C]=O,419.5
acetamido,CC(=O)NCNC(=O)C(N)NC(C)=O,CC(=O)NC[NH] + CC(=O)NC(N)[C]=O,436.1
acetoxy,CC(=O)NCNC(=O)C(N)OC(C)=O,CC(=O)NC[NH] + CC(=O)OC(N)[C]=O,435.5
benzyl,CC(=O)NCNC(=O)C(N)Cc1ccccc1,CC(=O)NC[NH] + NC([C]=O)Cc1ccccc1,419.0
methoxy,COC(N)C(=O)NCNC(C)=O,COC(N)[C]=O + CC(=O)NC[NH],425.2
fluoro,CC(=O)NCNC(=O)C(N)F,CC(=O)NC[NH] + NC(F)[C]=O,421.9
hydroxymethyl,CC(=O)NCNC(=O)C(N)CO,CC(=O)NC[NH] + NC([C]=O)CO,425.2
phenoxy,CC(=O)NCNC(=O)C(N)Oc1ccccc1,CC(=O)NC[NH] + NC([C]=O)Oc1ccccc1,424.2
ethynyl,C#CC(N)C(=O)NCNC(C)=O,C#CC(N)[C]=O + CC(=O)NC[NH],422.5
methylthio,CSC(N)C(=O)NCNC(C)=O,CSC(N)[C]=O + CC(=O)NC[NH],417.4
bromo,CC(=O)NCNC(=O)C(N)Br,CC(=O)NC[NH] + NC(Br)[C]=O,426.3
H,CC(=O)NCNC(=O)CN,CC(=O)NC[NH] + NC[C]=O,417.3
formyl,CC(=O)NCNC(=O)C(N)C=O,CC(=O)NC[NH] + NC([C]=O)C=O,433.1
dimethylamino,CC(=O)NCNC(=O)C(N)N(C)C,CC(=O)NC[NH] + CN(C)C(N)[C]=O,430.7

Proton affinity:

substituent,molecule,product,proton affinity (kJ/mol)
fluoro,[N-]=[N+]=NCC(=O)OCF,[N-]=[N+]=NCC(=[OH+])OCF,795.6
chloro,[N-]=[N+]=NCC(=O)OCCl,[N-]=[N+]=NCC(=[OH+])OCCl,803.6
formyl,[N-]=[N+]=NCC(=O)OCC=O,[N-]=[N+]=NCC(=[OH+])OCC=O,821.2
H,COC(=O)CN=[N+]=[N-],COC(=[OH+])CN=[N+]=[N-],823.5
hydroxy,[N-]=[N+]=NCC(=O)OCO,[N-]=[N+]=NCC(=[OH+])OCO,817.3
isopropyl,CC(C)COC(=O)CN=[N+]=[N-],CC(C)COC(=[OH+])CN=[N+]=[N-],841.3
ethyl,CCCOC(=O)CN=[N+]=[N-],CCCOC(=[OH+])CN=[N+]=[N-],839.4
methylthio,CSCOC(=O)CN=[N+]=[N-],CSCOC(=[OH+])CN=[N+]=[N-],835.7